Proton affinities of NC(=O)C1CCCC(C(F)(F)F)C1, calculated (gas phase, 298.15 K, ±2 kJ/mol)

ion formed: atom; proton affinity (kJ/mol)
- NC(=[OH+])C1CCCC(C(F)(F)F)C1: O; 872.5